Enthalpies of isomers of C9H8BrNO2 (computed, isolated molecules, 298.15 K, from a machine-learned potential, ±0.02 eV):

isomer: relative enthalpy (eV)
O=C(/C=C/c1ccncc1)OCBr: 0.000
O=[N+]([O-])c1ccc(/C=C/CBr)cc1: 2.462